## Computed bond lengths and angles (gas phase, atoms numbered as in the SMILES, hydrogens last)

### CC(=O)/C=C\C=N\c1ccc(Cl)cc1

{"bond": "C1-C2", "length_angstrom": 1.506}
{"bond": "C2=O3", "length_angstrom": 1.216}
{"bond": "C2-C4", "length_angstrom": 1.487}
{"bond": "C4=C5", "length_angstrom": 1.346}
{"bond": "C5-C6", "length_angstrom": 1.455}
{"bond": "C6=N7", "length_angstrom": 1.283}
{"bond": "N7-C8", "length_angstrom": 1.409}
{"bond": "C8:C9", "length_angstrom": 1.397}
{"bond": "C9:C10", "length_angstrom": 1.388}
{"bond": "C10:C11", "length_angstrom": 1.389}
{"bond": "C11-Cl12", "length_angstrom": 1.731}
{"bond": "C11:C13", "length_angstrom": 1.389}
{"bond": "C13:C14", "length_angstrom": 1.387}
{"bond": "C14:C8", "length_angstrom": 1.395}

{"angle": "C1-C2-O3", "value_degrees": 121.6}
{"angle": "C1-C2-C4", "value_degrees": 115.2}
{"angle": "O3-C2-C4", "value_degrees": 123.2}
{"angle": "C2-C4-C5", "value_degrees": 126.4}
{"angle": "C4-C5-C6", "value_degrees": 126.8}
{"angle": "C5-C6-N7", "value_degrees": 117.9}
{"angle": "C6-N7-C8", "value_degrees": 118.0}
{"angle": "N7-C8-C9", "value_degrees": 123.3}
{"angle": "N7-C8-C14", "value_degrees": 117.3}
{"angle": "C9-C8-C14", "value_degrees": 119.3}
{"angle": "C8-C9-C10", "value_degrees": 120.3}
{"angle": "C9-C10-C11", "value_degrees": 119.4}
{"angle": "C10-C11-Cl12", "value_degrees": 119.4}
{"angle": "C10-C11-C13", "value_degrees": 121.1}

### CC(=O)C/C=C/C=N

{"bond": "C1-C2", "length_angstrom": 1.506}
{"bond": "C2=O3", "length_angstrom": 1.209}
{"bond": "C2-C4", "length_angstrom": 1.520}
{"bond": "C4-C5", "length_angstrom": 1.491}
{"bond": "C5=C6", "length_angstrom": 1.337}
{"bond": "C6-C7", "length_angstrom": 1.457}
{"bond": "C7=N8", "length_angstrom": 1.278}

{"angle": "C1-C2-O3", "value_degrees": 122.3}
{"angle": "C1-C2-C4", "value_degrees": 115.9}
{"angle": "O3-C2-C4", "value_degrees": 121.9}
{"angle": "C2-C4-C5", "value_degrees": 113.3}
{"angle": "C4-C5-C6", "value_degrees": 123.9}
{"angle": "C5-C6-C7", "value_degrees": 122.0}
{"angle": "C6-C7-N8", "value_degrees": 120.8}

### CC(=O)C/C=C\C=N

{"bond": "C1-C2", "length_angstrom": 1.505}
{"bond": "C2=O3", "length_angstrom": 1.210}
{"bond": "C2-C4", "length_angstrom": 1.522}
{"bond": "C4-C5", "length_angstrom": 1.509}
{"bond": "C5=C6", "length_angstrom": 1.341}
{"bond": "C6-C7", "length_angstrom": 1.460}
{"bond": "C7=N8", "length_angstrom": 1.280}

{"angle": "C1-C2-O3", "value_degrees": 122.4}
{"angle": "C1-C2-C4", "value_degrees": 116.6}
{"angle": "O3-C2-C4", "value_degrees": 121.0}
{"angle": "C2-C4-C5", "value_degrees": 110.4}
{"angle": "C4-C5-C6", "value_degrees": 124.9}
{"angle": "C5-C6-C7", "value_degrees": 124.7}
{"angle": "C6-C7-N8", "value_degrees": 119.4}

### CC(=O)C/C=C/C=N/C#N

{"bond": "C1-C2", "length_angstrom": 1.504}
{"bond": "C2=O3", "length_angstrom": 1.209}
{"bond": "C2-C4", "length_angstrom": 1.522}
{"bond": "C4-C5", "length_angstrom": 1.489}
{"bond": "C5=C6", "length_angstrom": 1.340}
{"bond": "C6-C7", "length_angstrom": 1.444}
{"bond": "C7=N8", "length_angstrom": 1.288}
{"bond": "N8-C9", "length_angstrom": 1.344}
{"bond": "C9#N10", "length_angstrom": 1.162}

{"angle": "C1-C2-O3", "value_degrees": 122.6}
{"angle": "C1-C2-C4", "value_degrees": 115.9}
{"angle": "O3-C2-C4", "value_degrees": 121.5}
{"angle": "C2-C4-C5", "value_degrees": 112.8}
{"angle": "C4-C5-C6", "value_degrees": 124.0}
{"angle": "C5-C6-C7", "value_degrees": 121.0}
{"angle": "C6-C7-N8", "value_degrees": 120.3}
{"angle": "C7-N8-C9", "value_degrees": 117.4}
{"angle": "N8-C9-N10", "value_degrees": 175.1}

### CC(=O)C/C=C\C=N\C#N

{"bond": "C1-C2", "length_angstrom": 1.504}
{"bond": "C2=O3", "length_angstrom": 1.209}
{"bond": "C2-C4", "length_angstrom": 1.524}
{"bond": "C4-C5", "length_angstrom": 1.493}
{"bond": "C5=C6", "length_angstrom": 1.343}
{"bond": "C6-C7", "length_angstrom": 1.444}
{"bond": "C7=N8", "length_angstrom": 1.290}
{"bond": "N8-C9", "length_angstrom": 1.344}
{"bond": "C9#N10", "length_angstrom": 1.162}

{"angle": "C1-C2-O3", "value_degrees": 122.6}
{"angle": "C1-C2-C4", "value_degrees": 115.7}
{"angle": "O3-C2-C4", "value_degrees": 121.7}
{"angle": "C2-C4-C5", "value_degrees": 112.5}
{"angle": "C4-C5-C6", "value_degrees": 127.0}
{"angle": "C5-C6-C7", "value_degrees": 124.5}
{"angle": "C6-C7-N8", "value_degrees": 119.8}
{"angle": "C7-N8-C9", "value_degrees": 117.1}
{"angle": "N8-C9-N10", "value_degrees": 175.4}